**Effects of one substituent, calculated (gas phase, 298.15 K, machine-learned potential, ±2 kJ/mol)**

**Bond dissociation enthalpy**

substituent: molecule, product, bond dissociation enthalpy (kJ/mol)
dimethylamino: C=CC(CC(C)=O)OC(=O)CN(C)C, C=CC([O])CC(C)=O + CN(C)C[C]=O, 408.3
silyl: C=CC(CC(C)=O)OC(=O)C[SiH3], C=CC([O])CC(C)=O + O=[C]C[SiH3], 417.5
H: C=CC(CC(C)=O)OC(C)=O, C=CC([O])CC(C)=O + C[C]=O, 417.8
allyl: C=CCCC(=O)OC(C=C)CC(C)=O, C=CCC[C]=O + C=CC([O])CC(C)=O, 418.5
2-hydroxyethyl: C=CC(CC(C)=O)OC(=O)CCCO, C=CC([O])CC(C)=O + O=[C]CCCO, 419.3
formyl: C=CC(CC(C)=O)OC(=O)CC=O, C=CC([O])CC(C)=O + O=[C]CC=O, 421.9

substituent: molecule, product, bond dissociation enthalpy (kJ/mol)
tert-butyl: CC(C)(C)c1cccc(OC[N+](=O)[O-])c1, CC(C)(C)c1c[c]cc(OC[N+](=O)[O-])c1 + [H], 471.6
cyclopropyl: O=[N+]([O-])COc1cccc(C2CC2)c1, O=[N+]([O-])COc1c[c]cc(C2CC2)c1 + [H], 472.5
methylthio: CSc1cccc(OC[N+](=O)[O-])c1, CSc1c[c]cc(OC[N+](=O)[O-])c1 + [H], 472.7
phenyl: O=[N+]([O-])COc1cccc(-c2ccccc2)c1, O=[N+]([O-])COc1c[c]cc(-c2ccccc2)c1 + [H], 472.8
hydroxymethyl: O=[N+]([O-])COc1cccc(CO)c1, O=[N+]([O-])COc1c[c]cc(CO)c1 + [H], 473.0
methoxycarbonyl: COC(=O)c1cccc(OC[N+](=O)[O-])c1, COC(=O)c1c[c]cc(OC[N+](=O)[O-])c1 + [H], 474.2
acetoxy: CC(=O)Oc1cccc(OC[N+](=O)[O-])c1, CC(=O)Oc1c[c]cc(OC[N+](=O)[O-])c1 + [H], 474.5
methylsulfonyl: CS(=O)(=O)c1cccc(OC[N+](=O)[O-])c1, CS(=O)(=O)c1c[c]cc(OC[N+](=O)[O-])c1 + [H], 475.0

**Deprotonation enthalpy**

substituent: molecule, product, deprotonation enthalpy (kJ/mol)
nitro: NC(=O)CNC[N+](=O)[O-], NC(=O)[CH-]NC[N+](=O)[O-], 1521.3
formyl: NC(=O)CNCC=O, NC(=O)[CH-]NCC=O, 1544.3
acetyl: CC(=O)CNCC(N)=O, CC(=O)CN[CH-]C(N)=O, 1547.5
acetoxy: CC(=O)OCNCC(N)=O, CC(=O)OCN[CH-]C(N)=O, 1551.7
phenyl: NC(=O)CNCc1ccccc1, NC(=O)[CH-]NCc1ccccc1, 1554.1
methoxycarbonyl: COC(=O)CNCC(N)=O, COC(=O)CN[CH-]C(N)=O, 1555.7
vinyl: C=CCNCC(N)=O, C=CCN[CH-]C(N)=O, 1562.8
methoxy: COCNCC(N)=O, COCN[CH-]C(N)=O, 1565.5